# Bird cut from magnesium oxide, Mg18O18, heated, 1.5 ps at each temperature, calculated

temperature (K),bonds left from before heating,pieces,outcome
300,98%,1,bends but holds
700,89%,1,bends but holds
1100,87%,1,bends but holds
1600,82%,1,rearranges
2200,63%,1,loses its order